Tautomeric equilibria (calculated, isolated molecules, 298.15 K, ±1.5 to 4 kJ/mol):

| tautomer A | tautomer B | ΔH (A to B) (kJ/mol) | ΔG (A to B) (kJ/mol) | B at equilibrium (%) |
| --- | --- | --- | --- | --- |
| C=C(O)OC1CCCC(C(N)=O)N1 | CC(=O)OC1CCCC(C(N)=O)N1 | -122 | -125 | >99 |
| C=C(O)OC1CCCC(=C(N)O)N1 | CC(=O)OC1CCCC(C(N)=O)N1 | -222 | -221 | >99 |
| C=C(O)OC1CCCC(C(=N)O)N1 | CC(=O)OC1CCCC(C(N)=O)N1 | -173 | -178 | >99 |
| CC(=O)OC1CCCC(C(=N)O)N1 | CC(=O)OC1CCCC(C(N)=O)N1 | -73 | -76 | >99 |
| OC1=CN=CNC1=CC(C=Cc1ncsn1)Cc1cnns1 | Oc1cncnc1CC(C=Cc1ncsn1)Cc1cnns1 | -88 | -83 | >99 |
| OC1=CN=CNC1=CC(=CC=C1N=CSN1)Cc1cnns1 | Oc1cncnc1CC(C=Cc1ncsn1)Cc1cnns1 | -173 | -166 | >99 |
| O=C1CN=CNC1=CC(C=Cc1ncsn1)Cc1cnns1 | Oc1cncnc1CC(C=Cc1ncsn1)Cc1cnns1 | -76 | -70 | >99 |
| O=C1CN=CN=C1CC(C=Cc1ncsn1)Cc1cnns1 | Oc1cncnc1CC(C=Cc1ncsn1)Cc1cnns1 | -98 | -90 | >99 |
| C=C(COC)COCC=N | C=C(COC)COC=CN | -5 | -4 | 83 |
| C=CCN=C(O)CCc1ccccc1 | C=CCNC(=O)CCc1ccccc1 | -61 | -60 | >99 |
| C=CCNC(O)=CCc1ccccc1 | C=CCNC(=O)CCc1ccccc1 | -108 | -106 | >99 |
| C=C(O)N=C1C=CC=CC1C=O | CC(=O)Nc1ccccc1C=O | -244 | -243 | >99 |
| CC(O)=Nc1ccccc1C=O | CC(=O)Nc1ccccc1C=O | -63 | -62 | >99 |
| CC1CC(C(F)(F)F)=C(O)O1 | CC1CC(C(F)(F)F)C(=O)O1 | -83 | -82 | >99 |
| OC(=CC1CO1)N=Cc1ccc(Cl)cc1 | O=C(CC1CO1)N=Cc1ccc(Cl)cc1 | -31 | -35 | >99 |
| OCC1C=C(O)N(CO)CC1 | O=C1CC(CO)CCN1CO | -95 | -97 | >99 |
| NCc1cc(=S)[nH]o1 | NCc1cc(S)no1 | -38 | -40 | >99 |
| CCCN=C(O)CO | CCCNC(=O)CO | -60 | -62 | >99 |
| CCCNC(O)C=O | CCCNC(=O)CO | -81 | -83 | >99 |
| CCCNC(O)=CO | CCCNC(=O)CO | -111 | -113 | >99 |
| COC(O)(C=[N+]([O-])O)c1ccc(F)cc1 | COC(O)(C[N+](=O)[O-])c1ccc(F)cc1 | -59 | -58 | >99 |
| CS(=O)(=O)C1C=C(O)N(C2CC2)CC1 | CS(=O)(=O)C1CCN(C2CC2)C(=O)C1 | -79 | -81 | >99 |